Conformers, computed (gas phase, atoms numbered as in the SMILES, hydrogens last, from a machine-learned potential, ±0.004 eV):

**C(=N\CC1CCC1)/c1cccs1**

{"conformer": "1", "shape": "C1-N2-C3-C4 121°; N2-C3-C4-C5 172°; N2-C1-C8-C9 -179°", "energy_above_the_lowest_ev": 0.000}
{"conformer": "2", "shape": "C1-N2-C3-C4 119°; N2-C3-C4-C5 48°; N2-C1-C8-C9 -179°", "energy_above_the_lowest_ev": 0.006}
{"conformer": "3", "shape": "C1-N2-C3-C4 -121°; N2-C3-C4-C5 172°; N2-C1-C8-C9 177°", "energy_above_the_lowest_ev": 0.009}
{"conformer": "4", "shape": "C1-N2-C3-C4 -120°; N2-C3-C4-C5 -167°; N2-C1-C8-C9 -179°", "energy_above_the_lowest_ev": 0.017}
{"conformer": "5", "shape": "C1-N2-C3-C4 -179°; N2-C3-C4-C5 -53°; N2-C1-C8-C9 179°", "energy_above_the_lowest_ev": 0.056}

**C(=N\C[C@H]1CO1)/C1CC1**

{"conformer": "1", "shape": "C1-N2-C3-C4 110°; N2-C3-C4-C5 -150°; N2-C1-C7-C8 145°", "energy_above_the_lowest_ev": 0.000}
{"conformer": "2", "shape": "C1-N2-C3-C4 115°; N2-C3-C4-C5 -149°; N2-C1-C7-C8 39°", "energy_above_the_lowest_ev": 0.011}
{"conformer": "3", "shape": "C1-N2-C3-C4 -122°; N2-C3-C4-C5 98°; N2-C1-C7-C8 -146°", "energy_above_the_lowest_ev": 0.020}
{"conformer": "4", "shape": "C1-N2-C3-C4 -124°; N2-C3-C4-C5 97°; N2-C1-C7-C8 34°", "energy_above_the_lowest_ev": 0.030}

**C(=N\C[C@H]1CO1)/Oc1ccccc1**

{"conformer": "1", "shape": "C1-N2-C3-C4 -111°; N2-C3-C4-C5 -17°; N2-C1-O7-C8 -7°; C1-O7-C8-C9 -82°", "energy_above_the_lowest_ev": 0.000}
{"conformer": "2", "shape": "C1-N2-C3-C4 110°; N2-C3-C4-C5 -147°; N2-C1-O7-C8 5°; C1-O7-C8-C9 -115°", "energy_above_the_lowest_ev": 0.023}
{"conformer": "3", "shape": "C1-N2-C3-C4 111°; N2-C3-C4-C5 -149°; N2-C1-O7-C8 2°; C1-O7-C8-C9 92°", "energy_above_the_lowest_ev": 0.027}
{"conformer": "4", "shape": "C1-N2-C3-C4 122°; N2-C3-C4-C5 93°; N2-C1-O7-C8 4°; C1-O7-C8-C9 -109°", "energy_above_the_lowest_ev": 0.062}

**C(=N/COc1ccccc1)/c1ccccc1**

{"conformer": "1", "shape": "C1-N2-C3-O4 -89°; N2-C3-O4-C5 -77°; C3-O4-C5-C6 -166°; N2-C1-C11-C12 -145°", "energy_above_the_lowest_ev": 0.000}
{"conformer": "2", "shape": "C1-N2-C3-O4 -14°; N2-C3-O4-C5 -69°; C3-O4-C5-C6 177°; N2-C1-C11-C12 -53°", "energy_above_the_lowest_ev": 0.003}
{"conformer": "3", "shape": "C1-N2-C3-O4 -149°; N2-C3-O4-C5 -76°; C3-O4-C5-C6 8°; N2-C1-C11-C12 146°", "energy_above_the_lowest_ev": 0.007}
{"conformer": "4", "shape": "C1-N2-C3-O4 154°; N2-C3-O4-C5 -74°; C3-O4-C5-C6 -179°; N2-C1-C11-C12 -146°", "energy_above_the_lowest_ev": 0.010}
{"conformer": "5", "shape": "C1-N2-C3-O4 -93°; N2-C3-O4-C5 -179°; C3-O4-C5-C6 0°; N2-C1-C11-C12 39°", "energy_above_the_lowest_ev": 0.056}